# Vibrations (computed, gas phase, harmonic)

## N#CCC[C@@H](C=O)CCl, C6H8ClNO

Vibrational wavenumbers, cm⁻¹: 38, 77, 86, 116, 177, 185, 263, 305, 340, 374, 522, 588, 633, 717, 787, 828, 885, 911, 993, 1031, 1036, 1087, 1141, 1200, 1217, 1255, 1292, 1330, 1353, 1380, 1400, 1430, 1485, 1488, 1494, 1784, 2294, 2928, 2994, 3059, 3079, 3090, 3120, 3132, 3154
Zero-point energy: 347 kJ/mol
Entropy at 298.15 K (vibrations below 60 cm^-1 counted as 60): 415.2 J/(mol K)
Rotational constants (GHz): 2.301, 0.756, 0.672

## CC(C)[C@@H]1CCCC[C@@H]1C#N, C10H17N

Vibrational wavenumbers, cm⁻¹: 48, 86, 124, 138, 184, 226, 248, 258, 312, 343, 376, 392, 411, 440, 460, 513, 614, 659, 779, 813, 856, 873, 897, 920, 932, 952, 976, 981, 1026, 1059, 1076, 1099, 1114, 1149, 1161, 1181, 1202, 1233, 1266, 1278, 1304, 1320, 1337, 1360, 1361, 1375, 1385, 1392, 1404, 1405, 1409, 1424, 1488, 1491, 1494, 1496, 1507, 1509, 1511, 1527, 2284, 2991, 3017, 3023, 3027, 3028, 3034, 3034, 3037, 3079, 3080, 3087, 3093, 3098, 3101, 3106, 3120, 3128
Zero-point energy: 667 kJ/mol
Entropy at 298.15 K (vibrations below 60 cm^-1 counted as 60): 434.3 J/(mol K)
Rotational constants (GHz): 1.478, 0.907, 0.709

## CC(=O)O[C@@H]1CCC(=O)[C@@H](CN)C1, C9H15NO3

Vibrational wavenumbers, cm⁻¹: 46, 49, 66, 82, 125, 136, 165, 212, 224, 275, 311, 320, 329, 429, 441, 456, 488, 568, 605, 639, 644, 719, 752, 831, 865, 889, 909, 923, 952, 986, 997, 1048, 1056, 1067, 1073, 1091, 1120, 1149, 1155, 1177, 1208, 1235, 1249, 1281, 1291, 1337, 1345, 1361, 1374, 1390, 1396, 1410, 1416, 1437, 1478, 1480, 1487, 1488, 1499, 1507, 1656, 1766, 1798, 2992, 3031, 3041, 3047, 3053, 3065, 3072, 3096, 3103, 3104, 3127, 3140, 3182, 3511, 3597
Zero-point energy: 631 kJ/mol
Entropy at 298.15 K (vibrations below 60 cm^-1 counted as 60): 482.4 J/(mol K)
Rotational constants (GHz): 1.266, 0.508, 0.431

## C=C[C@@H]([SiH3])N/C=C/c1ccc(C(F)(F)F)cc1, C12H14F3NSi

Vibrational wavenumbers, cm⁻¹: 10, 28, 31, 51, 74, 93, 122, 139, 148, 180, 199, 224, 250, 265, 321, 341, 390, 410, 413, 428, 448, 513, 522, 544, 584, 593, 603, 644, 646, 657, 696, 748, 777, 808, 841, 847, 862, 898, 930, 932, 944, 956, 959, 964, 974, 987, 1006, 1018, 1033, 1091, 1115, 1130, 1169, 1170, 1200, 1206, 1219, 1267, 1310, 1319, 1332, 1339, 1347, 1361, 1372, 1446, 1447, 1528, 1559, 1617, 1662, 1683, 1702, 2244, 2263, 2269, 3012, 3145, 3156, 3171, 3177, 3181, 3188, 3207, 3208, 3246, 3620
Zero-point energy: 609 kJ/mol
Entropy at 298.15 K (vibrations below 60 cm^-1 counted as 60): 565.3 J/(mol K)
Rotational constants (GHz): 1.416, 0.123, 0.120